Bond dissociation enthalpies (calculated, isolated molecules, 298.15 K, some bonds left out, ±0.6 kcal/mol)

O=[N+]([O-])CC(O)Cc1ccccc1

bond	radicals formed	bond dissociation enthalpy (kcal/mol)
C-C	[CH2][N+](=O)[O-] + O[CH]Cc1ccccc1	88.5
C-O	O=[N+]([O-])C[CH]Cc1ccccc1 + hydroxyl radical, [OH]	96.3
C-C	O=[N+]([O-])C[CH]O + benzyl radical, [CH2]c1ccccc1	74.5
C-C	[CH2]C(O)C[N+](=O)[O-] + phenyl radical, [c]1ccccc1	104.4
C-H	O=[N+]([O-])[CH]C(O)Cc1ccccc1 + hydrogen atom, [H]	98.7
C-H	O=[N+]([O-])C[C](O)Cc1ccccc1 + hydrogen atom, [H]	93.4
O-H	[O]C(Cc1ccccc1)C[N+](=O)[O-] + hydrogen atom, [H]	108.2
C-H	O=[N+]([O-])CC(O)[CH]c1ccccc1 + hydrogen atom, [H]	89.9
C-H	O=[N+]([O-])CC(O)Cc1[c]cccc1 + hydrogen atom, [H]	112.5
C-H	O=[N+]([O-])CC(O)Cc1c[c]ccc1 + hydrogen atom, [H]	112.8
C-H	O=[N+]([O-])CC(O)Cc1cc[c]cc1 + hydrogen atom, [H]	113.0
C-N	O=[N+][O-] + [CH2]C(O)Cc1ccccc1	62.9

O=[N+]([O-])c1ccc(C(O)CCl)cc1

bond	radicals formed	bond dissociation enthalpy (kcal/mol)
C-C	O=[N+]([O-])c1cc[c]cc1 + O[CH]CCl	98.9
C-O	O=[N+]([O-])c1ccc([CH]CCl)cc1 + hydroxyl radical, [OH]	84.2
C-C	O=[N+]([O-])c1ccc([CH]O)cc1 + [CH2]Cl	72.6
C-Cl	[CH2]C(O)c1ccc([N+](=O)[O-])cc1 + chlorine atom, [Cl]	86.4
C-H	O=[N+]([O-])c1[c]cc(C(O)CCl)cc1 + hydrogen atom, [H]	115.7
C-H	O=[N+]([O-])c1c[c]c(C(O)CCl)cc1 + hydrogen atom, [H]	113.2
C-H	O=[N+]([O-])c1ccc([C](O)CCl)cc1 + hydrogen atom, [H]	82.8
O-H	[O]C(CCl)c1ccc([N+](=O)[O-])cc1 + hydrogen atom, [H]	109.9
C-H	O=[N+]([O-])c1ccc(C(O)[CH]Cl)cc1 + hydrogen atom, [H]	99.6

O=[N+]([O-])c1ccc(CC(O)C2CCC2)cc1

bond	radicals formed	bond dissociation enthalpy (kcal/mol)
C-C	O=[N+]([O-])c1cc[c]cc1 + [CH2]C(O)C1CCC1	105.6
C-C	[CH2]c1ccc([N+](=O)[O-])cc1 + O[CH]C1CCC1	74.4
C-O	O=[N+]([O-])c1ccc(C[CH]C2CCC2)cc1 + hydroxyl radical, [OH]	95.7
C-C	O=[N+]([O-])c1ccc(C[CH]O)cc1 + [CH]1CCC1	88.7
C-H	O=[N+]([O-])c1[c]cc(CC(O)C2CCC2)cc1 + hydrogen atom, [H]	115.3
C-H	O=[N+]([O-])c1c[c]c(CC(O)C2CCC2)cc1 + hydrogen atom, [H]	113.5
C-H	O=[N+]([O-])c1ccc([CH]C(O)C2CCC2)cc1 + hydrogen atom, [H]	89.8
C-H	O=[N+]([O-])c1ccc(C[C](O)C2CCC2)cc1 + hydrogen atom, [H]	94.1
O-H	[O]C(Cc1ccc([N+](=O)[O-])cc1)C1CCC1 + hydrogen atom, [H]	106.2
C-H	O=[N+]([O-])c1ccc(CC(O)[C]2CCC2)cc1 + hydrogen atom, [H]	99.5
C-H	O=[N+]([O-])c1ccc(CC(O)C2[CH]CC2)cc1 + hydrogen atom, [H]	100.5
C-H	O=[N+]([O-])c1ccc(CC(O)C2C[CH]C2)cc1 + hydrogen atom, [H]	100.3

O=[N+]([O-])c1ccc(CC(O)CO)cc1

bond	radicals formed	bond dissociation enthalpy (kcal/mol)
C-C	O=[N+]([O-])c1cc[c]cc1 + [CH2]C(O)CO	104.6
C-C	[CH2]c1ccc([N+](=O)[O-])cc1 + O[CH]CO	74.1
C-O	O=[N+]([O-])c1ccc(C[CH]CO)cc1 + hydroxyl radical, [OH]	97.4
C-C	O=[N+]([O-])c1ccc(C[CH]O)cc1 + [CH2]O	85.6
C-O	[CH2]C(O)Cc1ccc([N+](=O)[O-])cc1 + hydroxyl radical, [OH]	96.6
C-H	O=[N+]([O-])c1[c]cc(CC(O)CO)cc1 + hydrogen atom, [H]	115.5
C-H	O=[N+]([O-])c1c[c]c(CC(O)CO)cc1 + hydrogen atom, [H]	113.4
C-H	O=[N+]([O-])c1ccc([CH]C(O)CO)cc1 + hydrogen atom, [H]	89.6
C-H	O=[N+]([O-])c1ccc(C[C](O)CO)cc1 + hydrogen atom, [H]	93.8
O-H	[O]C(CO)Cc1ccc([N+](=O)[O-])cc1 + hydrogen atom, [H]	106.9
C-H	O=[N+]([O-])c1ccc(CC(O)[CH]O)cc1 + hydrogen atom, [H]	95.3
O-H	[O]CC(O)Cc1ccc([N+](=O)[O-])cc1 + hydrogen atom, [H]	105.9
C-N	O=[N+][O-] + OCC(O)Cc1cc[c]cc1	73.5

OB(O)C(O)Cc1ccc(C(F)(F)F)cc1

bond	radicals formed	bond dissociation enthalpy (kcal/mol)
B-O	hydroxyl radical, [OH] + O[B]C(O)Cc1ccc(C(F)(F)F)cc1	151.4
C-B	O[B]O + O[CH]Cc1ccc(C(F)(F)F)cc1	99.7
C-O	OB(O)[CH]Cc1ccc(C(F)(F)F)cc1 + hydroxyl radical, [OH]	90.6
C-C	O[CH]B(O)O + [CH2]c1ccc(C(F)(F)F)cc1	66.0
C-C	[CH2]C(O)B(O)O + FC(F)(F)c1cc[c]cc1	103.7
C-C	OB(O)C(O)Cc1cc[c]cc1 + F[C](F)F	110.8
C-F	OB(O)C(O)Cc1ccc([C](F)F)cc1 + fluorine atom, [F]	120.7
O-H	[O]B(O)C(O)Cc1ccc(C(F)(F)F)cc1 + hydrogen atom, [H]	115.5
C-H	OB(O)[C](O)Cc1ccc(C(F)(F)F)cc1 + hydrogen atom, [H]	86.0
O-H	[O]C(Cc1ccc(C(F)(F)F)cc1)B(O)O + hydrogen atom, [H]	103.1
C-H	OB(O)C(O)[CH]c1ccc(C(F)(F)F)cc1 + hydrogen atom, [H]	89.0
C-H	OB(O)C(O)Cc1[c]cc(C(F)(F)F)cc1 + hydrogen atom, [H]	113.3
C-H	OB(O)C(O)Cc1c[c]c(C(F)(F)F)cc1 + hydrogen atom, [H]	114.0

OB(O)CC(O)C1CO1

bond	radicals formed	bond dissociation enthalpy (kcal/mol)
B-O	hydroxyl radical, [OH] + O[B]CC(O)C1CO1	152.5
C-B	O[B]O + [CH2]C(O)C1CO1	107.6
C-C	[CH2]B(O)O + O[CH]C1CO1	83.1
C-O	OB(O)C[CH]C1CO1 + hydroxyl radical, [OH]	94.0
C-C	O[CH]CB(O)O + [CH]1CO1	94.8
O-H	[O]B(O)CC(O)C1CO1 + hydrogen atom, [H]	114.9
C-H	OB(O)[CH]C(O)C1CO1 + hydrogen atom, [H]	95.4
C-H	OB(O)C[C](O)C1CO1 + hydrogen atom, [H]	92.8
O-H	[O]C(CB(O)O)C1CO1 + hydrogen atom, [H]	108.8
C-H	OB(O)CC(O)[C]1CO1 + hydrogen atom, [H]	105.5
C-H	OB(O)CC(O)C1[CH]O1 + hydrogen atom, [H]	106.5